**Isomers of C4H9BO3, computed (gas phase, 298.15 K, ±1.5 kJ/mol)**

isomer                  ΔH relative to the lowest isomer listed (kJ/mol)
CC(=O)OBCCO             175
OC[C@@H]1C[C@@H]1B(O)O  66
C=CC[C@@H](O)B(O)O      50
OB(O)[C@@H]1CCCO1       17
CCCC(=O)B(O)O           0